# Calculated bond lengths and angles (gas phase, atoms numbered as in the SMILES, hydrogens last)

## CO/N=C(/OCCN)[C@@H]1[C@H]2[C@H](C[C@H]1[N+](=O)[O-])C[C@H]2P(C)C

bond: length (Å)
- C1-O2: 1.417
- O2-N3: 1.410
- N3=C4: 1.281
- C4-O5: 1.341
- O5-C6: 1.430
- C6-C7: 1.508
- C7-N8: 1.459
- C4-C9: 1.496
- C9-C10: 1.535
- C10-C11: 1.506
- C11-C12: 1.515
- C12-C13: 1.570
- C13-N14: 1.499
- N14=O15: 1.223
- N14-O16: 1.221
- C11-C17: 1.546
- C17-C18: 1.576
- C18-P19: 1.842
- P19-C20: 1.835
- P19-C21: 1.838
- C13-C9: 1.572
- C18-C10: 1.562

angle: value (degrees)
- C1-O2-N3: 107.3
- O2-N3-C4: 110.7
- N3-C4-O5: 119.3
- N3-C4-C9: 126.5
- O5-C4-C9: 114.1
- C4-O5-C6: 116.9
- O5-C6-C7: 107.7
- C6-C7-N8: 110.6
- C4-C9-C10: 114.4
- C4-C9-C13: 111.6
- C10-C9-C13: 99.1
- C9-C10-C11: 104.6
- C9-C10-C18: 142.3
- C11-C10-C18: 88.6

## CC(=O)CCC(=O)c1ccc([N+](=O)[O-])cc1

bond: length (Å)
- C1-C2: 1.502
- C2=O3: 1.211
- C2-C4: 1.517
- C4-C5: 1.514
- C5-C6: 1.513
- C6=O7: 1.214
- C6-C8: 1.498
- C8:C9: 1.396
- C9:C10: 1.385
- C10:C11: 1.388
- C11-N12: 1.471
- N12=O13: 1.222
- N12-O14: 1.221
- C11:C15: 1.385
- C15:C16: 1.389
- C16:C8: 1.395

angle: value (degrees)
- C1-C2-O3: 122.4
- C1-C2-C4: 116.4
- O3-C2-C4: 121.1
- C2-C4-C5: 111.6
- C4-C5-C6: 110.9
- C5-C6-O7: 121.1
- C5-C6-C8: 118.8
- O7-C6-C8: 120.2
- C6-C8-C9: 118.1
- C6-C8-C16: 122.1
- C9-C8-C16: 119.8
- C8-C9-C10: 120.5
- C9-C10-C11: 118.3
- C10-C11-N12: 118.7